Computed electron affinities of radicals (isolated molecules, 298.15 K, from a machine-learned potential, ±2 kJ/mol)

{"radical": "CC(C)(C)C(C[S])C(=O)NCC(F)(F)F", "anion": "CC(C)(C)C(C[S-])C(=O)NCC(F)(F)F", "electron_affinity_kj_per_mol": 275}
{"radical": "CC(C)(C)C(CS)C(=O)[N]CC(F)(F)F", "anion": "CC(C)(C)C(CS)C(=O)[N-]CC(F)(F)F", "electron_affinity_kj_per_mol": 338}
{"radical": "[O]CC1CCCC1", "anion": "[O-]CC1CCCC1", "electron_affinity_kj_per_mol": 182}
{"radical": "[CH2]C(=O)OCSCOC(C)=O", "anion": "[CH2-]C(=O)OCSCOC(C)=O", "electron_affinity_kj_per_mol": 205}
{"radical": "[CH2]C(=O)Nc1ccc(-c2ccc(C)cc2)cc1", "anion": "[CH2-]C(=O)Nc1ccc(-c2ccc(C)cc2)cc1", "electron_affinity_kj_per_mol": 194}
{"radical": "CC(=O)[N]c1ccc(-c2ccc(C)cc2)cc1", "anion": "CC(=O)[N-]c1ccc(-c2ccc(C)cc2)cc1", "electron_affinity_kj_per_mol": 261}
{"radical": "[O]C(=O)C1COC(C(F)(F)F)C1", "anion": "O=C([O-])C1COC(C(F)(F)F)C1", "electron_affinity_kj_per_mol": 376}
{"radical": "O=C(O)[C]1COC(C(F)(F)F)C1", "anion": "O=C(O)[C-]1COC(C(F)(F)F)C1", "electron_affinity_kj_per_mol": 205}
{"radical": "O=C1[C](c2ccc([N+](=O)[O-])cc2)CCC1C1CC1", "anion": "O=C1[C-](c2ccc([N+](=O)[O-])cc2)CCC1C1CC1", "electron_affinity_kj_per_mol": 269}
{"radical": "O=C1[C](C2CC2)CCC1c1ccc([N+](=O)[O-])cc1", "anion": "O=C1[C-](C2CC2)CCC1c1ccc([N+](=O)[O-])cc1", "electron_affinity_kj_per_mol": 204}
{"radical": "N#Cc1cccc(C[CH]C(=O)O)c1", "anion": "N#Cc1cccc(C[CH-]C(=O)O)c1", "electron_affinity_kj_per_mol": 219}
{"radical": "N#Cc1cccc(CCC([O])=O)c1", "anion": "N#Cc1cccc(CCC(=O)[O-])c1", "electron_affinity_kj_per_mol": 371}
{"radical": "COC(=O)[C](Br)CCN", "anion": "COC(=O)[C-](Br)CCN", "electron_affinity_kj_per_mol": 189}
{"radical": "[CH2]C(=O)ON=CC=CC#CC", "anion": "[CH2-]C(=O)ON=CC=CC#CC", "electron_affinity_kj_per_mol": 202}